Geometry and vibrations, calculated (gas phase, Å, at the energy minimum):

C=C[C@@H](CO)O/C=C/O, C6H10O3

Harmonic vibrations (cm^-1): 48, 59, 80, 120, 163, 214, 276, 307, 332, 385, 415, 424, 484, 504, 623, 691, 811, 870, 930, 953, 958, 1023, 1064, 1096, 1107, 1126, 1178, 1191, 1242, 1276, 1298, 1319, 1323, 1352, 1385, 1401, 1438, 1467, 1505, 1693, 1732, 3013, 3035, 3116, 3144, 3144, 3158, 3227, 3238, 3820, 3831
Zero-point energy: 410.3 kJ/mol
Entropy at 298.15 K (vibrations below 60 cm^-1 counted as 60): 423.7 J/(mol K)
Rotational constants (GHz): 2.024, 0.959, 0.689

19
C=C[C@@H](CO)O/C=C/O
H 1.2978 -0.6198 -1.2926
H 0.1181 -2.0379 1.1580
O 0.7380 0.5082 0.3877
O -1.0741 1.8422 1.9481
H -2.0837 0.0936 2.0361
C 1.7404 1.4512 -1.5093
C -0.5765 -0.0513 0.5252
C -0.5407 -1.5440 0.4520
H -1.2177 0.3570 -0.2618
O 2.3662 1.4395 -2.7206
C -1.2705 -2.2568 -0.4041
H -0.4264 0.0021 2.6562
C 1.2618 0.3823 -0.8771
H 2.4110 0.5368 -3.0446
H -0.1992 2.1326 1.6767
H 1.6839 2.4396 -1.0802
C -1.0628 0.4342 1.8768
H -1.9249 -1.7728 -1.1172
H -1.2407 -3.3367 -0.4096

C=C[C@@H](CO)O/C=C\Oc1ccccc1, C12H14O3

Harmonic vibrations (cm^-1): 3, 21, 39, 61, 102, 104, 159, 180, 222, 236, 274, 295, 383, 416, 420, 422, 487, 506, 514, 594, 614, 624, 661, 703, 725, 755, 767, 836, 840, 876, 909, 924, 956, 973, 981, 999, 1012, 1017, 1020, 1043, 1072, 1092, 1098, 1114, 1151, 1171, 1182, 1188, 1248, 1262, 1290, 1307, 1321, 1325, 1354, 1381, 1389, 1426, 1435, 1452, 1492, 1503, 1531, 1639, 1650, 1692, 1748, 3005, 3030, 3114, 3151, 3162, 3181, 3185, 3192, 3203, 3207, 3211, 3215, 3249, 3819
Zero-point energy: 622.7 kJ/mol
Entropy at 298.15 K (vibrations below 60 cm^-1 counted as 60): 508.6 J/(mol K)
Rotational constants (GHz): 1.337, 0.252, 0.233

29
C=C[C@@H](CO)O/C=C\Oc1ccccc1
C 2.0270 -1.2987 -3.8018
C -0.8733 2.4877 1.2406
C 3.3808 0.0451 -2.3424
H 0.2415 -2.1248 -2.9128
H 4.2524 0.6611 -2.1714
H -4.1032 0.9452 2.6892
O 0.4104 -1.2021 -0.5647
H -0.6278 3.5392 1.2274
H -2.0124 2.6104 2.9994
O -1.3642 -0.2739 1.3258
C 1.1257 -1.5204 -2.7722
H 2.6395 0.3020 -0.3375
H 3.8652 -0.3528 -4.3946
C 0.7819 -1.0396 0.7423
C 3.1628 -0.5194 -3.5912
C 1.3600 -0.9549 -1.5219
H 0.1942 -0.5443 2.6953
H 1.7774 -1.3528 1.0216
C -3.5148 0.3559 1.9883
C -0.0869 -0.6036 1.6521
C 2.4800 -0.1624 -1.2994
H -1.8352 0.1370 3.2869
O -3.9149 -0.9873 2.1375
H -3.7078 0.7242 0.9766
H -3.3515 -1.5071 1.5579
C -2.0372 0.5352 2.2856
C -1.6299 1.9751 2.2084
H -0.4845 1.8656 0.4467
H 1.8451 -1.7394 -4.7717

C=C[C@@H](CO)O/C=C/c1ccc(C(F)(F)F)cc1, C13H13F3O2

Harmonic vibrations (cm^-1): 9, 26, 30, 51, 67, 88, 123, 134, 140, 192, 201, 231, 274, 284, 326, 351, 389, 399, 410, 429, 442, 480, 518, 522, 576, 585, 604, 646, 667, 699, 750, 782, 819, 843, 850, 865, 890, 952, 954, 960, 976, 989, 1019, 1035, 1050, 1092, 1094, 1117, 1130, 1173, 1175, 1189, 1205, 1208, 1238, 1267, 1297, 1314, 1318, 1340, 1349, 1359, 1360, 1372, 1396, 1432, 1446, 1464, 1504, 1560, 1619, 1665, 1692, 1695, 3018, 3045, 3122, 3142, 3164, 3182, 3189, 3199, 3207, 3209, 3212, 3239, 3826
Zero-point energy: 624.8 kJ/mol
Entropy at 298.15 K (vibrations below 60 cm^-1 counted as 60): 563.9 J/(mol K)
Rotational constants (GHz): 1.202, 0.130, 0.122

31
C=C[C@@H](CO)O/C=C/c1ccc(C(F)(F)F)cc1
H 0.4521 0.6506 -0.8811
C 1.7513 0.4805 -3.4275
H -1.2832 -1.4260 -4.7002
C -0.8951 -0.9639 -0.8160
H -3.0864 -0.7393 -3.3812
H 2.3486 1.3774 3.3762
C 0.5440 0.3633 3.9363
C 0.0769 0.0973 1.1871
F 0.2827 -0.4832 6.1149
H -1.7555 -0.8649 1.7868
C -0.1150 -0.0276 -0.2606
H -0.7735 0.7997 -2.6896
H -1.3224 -0.6635 4.1929
H -1.1099 0.2941 -5.0824
H 1.4958 1.5207 -3.2680
F 0.1388 1.6471 5.8660
C -1.4443 -0.4106 -4.3244
F 2.0534 0.6795 5.7138
H 2.7778 0.2545 -3.6751
O -1.1594 -1.1511 -2.1301
H -1.4107 -1.7075 -0.2242
C 1.4565 0.8801 3.0253
H 1.1013 -1.5176 -3.4837
H 1.9378 1.1392 0.9571
C 0.8342 -0.4786 -3.3274
C -0.8405 -0.3977 2.1224
C -0.6073 -0.2742 3.4827
C 1.2202 0.7456 1.6645
O -2.8111 -0.1575 -4.0941
C -0.6154 -0.2145 -3.0668
C 0.7584 0.5480 5.4064